# Electron affinities of radicals, computed (isolated molecules, 298.15 K, from a machine-learned potential, ±1.9 kJ/mol)

| radical | anion | electron affinity (kJ/mol) |
| --- | --- | --- |
| [CH2]C(N)=O | [CH2-]C(N)=O | 148 |
| CC([NH])=O | CC([NH-])=O | 264 |
| CCC(=O)[CH]C(=O)O | CCC(=O)[CH-]C(=O)O | 310 |
| CCC(=O)CC([O])=O | CCC(=O)CC(=O)[O-] | 370 |
| C[CH]C(=O)CC(F)(F)F | C[CH-]C(=O)CC(F)(F)F | 198 |
| CCC(=O)[CH]C(F)(F)F | CCC(=O)[CH-]C(F)(F)F | 265 |